**Tautomeric equilibria (computed, gas phase, 298.15 K, machine-learned potential, ±0.4 kcal/mol)**

tautomer A	tautomer B	ΔH (A to B) (kcal/mol)	ΔG (A to B) (kcal/mol)
NCNc1nnns1	NCN=c1[nH]nns1	9.4	9.0
NCNc1nnns1	NCN=c1nn[nH]s1	22.4	21.8
CC(=O)NCC(=O)C[SiH3]	CC(O)=NC=C(O)C[SiH3]	17.8	18.6
CC(=O)NCC(=O)C[SiH3]	CC(=O)NCC(O)=C[SiH3]	8.0	9.0
CC(=O)NCC(=O)C[SiH3]	CC(=O)NC=C(O)C[SiH3]	8.8	9.8
CC(=O)NCC(=O)C[SiH3]	C=C(O)NC=C(O)C[SiH3]	34.6	35.9
O=C(O)N[SiH3]	OC(O)=N[SiH3]	19.1	18.5
O=C(O)CSCBr	OC(O)=CSCBr	18.0	17.9